# Calculated bond strengths of C#CCC#[N+][O-] (gas phase, 298.15 K, ±0.4 kcal/mol)

bond,radicals formed,bond dissociation enthalpy (kcal/mol)
C-C,[C]#C + [CH2]C#[N+][O-],107.2
C-C,C#C[CH2] + [C]#[N+][O-],80.8
C-H,[C]#CCC#[N+][O-] + [H] (hydrogen atom),134.1
C-H,C#C[CH]C#[N+][O-] + [H] (hydrogen atom),78.9